**Computed enthalpies of isomers (gas phase, 298.15 K, ±0.4 kcal/mol)**

C16H23N3O2:

isomer: enthalpy above the lowest of these (kcal/mol)
NCc1ccc(C(=O)N2COC[C@H]3CCCCC[C@H]32)cn1: 1.2
NCc1ccc(C(=O)N2COC[C@H]3CCCCC[C@@H]32)cn1: 0.0

C9H9NO:

C#CC/C(=N\C)c1ccco1: 66.0
C#C/C(Cc1ccco1)=N\C: 64.9
C=C[C@H](C#N)Cc1ccco1: 30.9
C[C@H](C#N)Oc1ccccc1: 12.1
N#CCCOc1ccccc1: 10.9
CC(=O)/N=C/c1ccccc1: 0.0